Calculated acidities (gas phase, 298.15 K, ±0.5 kcal/mol):

C=CS(=O)(=O)CCc1cccs1:

ion formed,atom,deprotonation enthalpy (kcal/mol)
C=CS(=O)(=O)[CH-]Cc1cccs1,C,360.4

O=C(NC(C(F)(F)F)C(F)(F)F)c1ccccc1:

ion formed,atom,deprotonation enthalpy (kcal/mol)
O=C([N-]C(C(F)(F)F)C(F)(F)F)c1ccccc1,N,333.2

CCCC(N)=O:

ion formed,atom,deprotonation enthalpy (kcal/mol)
CCCC([NH-])=O,N,360.9
CC[CH-]C(N)=O,C,375.5

NCC1(CO)CCCC([N+](=O)[O-])C1:

ion formed,atom,deprotonation enthalpy (kcal/mol)
NCC1(CO)CCC[C-]([N+](=O)[O-])C1,C,351.6
NCC1(C[O-])CCCC([N+](=O)[O-])C1,O,360.3

C#CN1CCC(C(N)=O)CC1=O:

ion formed,atom,deprotonation enthalpy (kcal/mol)
C#CN1CCC(C([NH-])=O)CC1=O,N,347.7
C#CN1CCC(C(N)=O)[CH-]C1=O,C,353.0
C#CN1CC[C-](C(N)=O)CC1=O,C,362.0
[C-]#CN1CCC(C(N)=O)CC1=O,C,368.8

COc1ccc(CC(C=O)c2ccncc2)cc1:

ion formed,atom,deprotonation enthalpy (kcal/mol)
COc1ccc(C[C-](C=O)c2ccncc2)cc1,C,337.0

O=C(O)CN[SiH3]:

ion formed,atom,deprotonation enthalpy (kcal/mol)
O=C([O-])CN[SiH3],O,336.4
O=C(O)[CH-]N[SiH3],C,362.7